Dissociation curves, calculated (isolated molecules, molecules kept rigid in the shapes that they have in contact, zero with the same shapes far apart, machine-learned potential, ±0.1 kcal/mol)

N#CC[N+](=O)[O-] and CC, N···C

distance (Å): energy (kcal/mol)
3.02: -0.9
3.22: -2.3
3.42: -2.6
3.62: -2.4
3.82: -2.1
4.12: -1.6
4.42: -1.1
4.92: -0.6
5.42: -0.4
6.42: -0.1
7.42: -0.1
9.42: 0.0

O=C[O-] and CSC, O···C

2.92: -9.8
3.12: -11.7
3.32: -12.2
3.52: -11.9
3.72: -11.2
4.02: -10.0
4.32: -8.7
4.82: -6.8
5.32: -5.3
6.32: -3.3
7.32: -2.2
9.32: -1.2

O=C([SiH3])C[SiH3] and CO, O···H

1.52: -3.0
1.72: -6.8
1.92: -7.6
2.12: -7.2
2.32: -6.3
2.62: -4.9
2.92: -3.7
3.42: -2.2
3.92: -1.4
4.92: -0.6
5.92: -0.3
7.92: -0.1

CNC(C)=O and O=CC=O, O···C

2.24: -4.1
2.44: -6.9
2.64: -7.6
2.84: -7.2
3.04: -6.4
3.34: -5.0
3.64: -3.8
4.14: -2.4
4.64: -1.5
5.64: -0.7
6.64: -0.3
8.64: -0.1